**Car of single atoms of S, S26, computed**

Start (Å):
S -7.97 -0.08 0.09
S -5.74 -0.09 0.15
S -3.17 -0.05 -0.04
S -0.89 0.02 -0.08
S 1.41 0.02 -0.12
S 3.83 0.05 -0.03
S 6.18 -0.01 -0.13
S 8.06 0.60 -0.00
S 8.12 2.75 -0.11
S 6.07 3.25 0.01
S 3.78 3.43 -0.03
S 2.81 5.62 0.03
S 1.08 6.35 -0.01
S -1.46 6.41 0.09
S -3.50 5.86 -0.01
S -4.51 3.83 -0.02
S -6.62 3.25 0.01
S -8.10 2.38 0.06
S -2.52 -2.47 -0.03
S -7.13 -2.56 -0.04
S -6.01 -4.25 -0.02
S -3.65 -4.41 0.03
S 7.11 -2.50 -0.01
S 2.64 -2.34 0.05
S 3.65 -4.44 0.05
S 5.89 -4.42 0.06

Relaxed: S12, S6 and 2 S4
Energy released: 455 kcal/mol, ±2%

Relaxed positions (Å):
S (-5.51, 1.52, 1.02); S (-3.75, 1.29, 1.71); S (-1.25, -3.22, 0.09); S (-1.51, -1.20, 0.28); S (-0.87, -0.36, -1.49); S (1.11, 0.08, -1.21); S (3.43, 2.99, -1.42); S (5.22, 2.58, -1.91); S (6.34, 2.86, -0.11); S (5.03, 3.37, 1.18); S (1.69, 1.56, 1.94); S (1.91, 3.30, 3.03); S (1.39, 4.55, 1.54); S (-0.34, 1.78, 1.78); S (-0.48, 3.64, 0.71); S (-0.04, 3.50, -1.15); S (-3.38, 2.51, -1.16); S (-5.26, 2.35, -0.92); S (-2.81, -3.88, -1.11); S (-4.30, -1.11, -2.07); S (-5.30, -1.80, -0.59); S (-4.48, -3.75, -0.01); S (4.41, -0.22, 0.16); S (2.12, -1.68, -1.62); S (2.18, -2.70, 0.10); S (3.84, -1.74, 1.17)

Heated to 2200 K, 1.5 ps at each temperature: S12, S10 and S4

**Snake of single atoms of C, C12**

Start (Å):
C -0.00 0.01 -0.05
C 0.80 1.30 -0.06
C 1.99 2.04 -0.02
C 3.07 1.05 0.06
C 4.02 -0.15 0.01
C 4.93 -1.60 -0.04
C 6.23 -2.09 0.03
C 7.30 -0.87 -0.03
C 8.04 0.50 -0.01
C 8.88 1.68 0.06
C 10.25 1.83 -0.13
C 11.20 0.70 -0.07

Relaxed: C12
Energy released: 360 kcal/mol, ±2%

Relaxed positions (Å):
C (-1.48, -0.04, -0.09); C (-0.19, 0.03, -0.07); C (1.10, 0.09, -0.05); C (2.37, 0.16, -0.04); C (3.65, 0.23, -0.03); C (4.92, 0.31, -0.01); C (6.20, 0.39, -0.01); C (7.47, 0.47, 0.00); C (8.75, 0.55, 0.01); C (10.02, 0.64, 0.01); C (11.31, 0.73, 0.01); C (12.60, 0.82, 0.01)

**Spider of single atoms of Al, Cl and H, Al14H13Cl11**

Start (Å):
Al 1.03 1.16 -0.02
H -0.50 1.45 0.00
H -1.25 0.65 0.03
Cl -1.37 -0.62 0.04
H -0.47 -1.50 -0.06
Al 0.94 -1.20 -0.00
Al 2.71 1.13 0.67
Cl 3.88 1.71 1.22
Al 4.77 1.98 0.09
Al 5.70 2.39 -0.99
H 1.09 2.70 0.58
Al 1.63 3.93 1.25
H 2.02 4.76 0.02
Al 2.26 5.77 -1.01
Al -1.11 2.71 0.72
H -1.55 3.84 1.24
Cl -2.03 4.78 0.11
H -2.46 5.55 -1.08
Al -2.72 1.10 0.71
Al -3.90 1.58 1.21
Cl -4.79 1.95 0.04
H -5.64 2.37 -0.95
Cl -2.73 -1.15 0.81
Al -3.93 -1.66 1.17
Cl -4.78 -1.94 0.10
H -5.69 -2.40 -0.95
Cl -1.10 -2.73 0.71
Cl -1.62 -3.90 1.24
Al -1.98 -4.91 0.09
Al -2.35 -5.63 -0.97
H 1.21 -2.75 0.76
H 1.56 -3.97 1.17
Al 1.99 -4.84 0.07
H 2.47 -5.68 -1.02
Cl 2.74 -1.13 0.74
H 3.83 -1.66 1.20
Cl 4.77 -1.93 0.05
Cl 5.70 -2.33 -0.95

Relaxed: Al5Cl4, Al3H3Cl2, AlH2Cl, 2 Al2H, H2 and 5 other small pieces
Energy released: 19655 kJ/mol, ±2%

Relaxed positions (Å):
Al (1.32, 1.52, 0.75); H (0.47, 3.29, -3.49); H (0.42, 2.55, -3.53); Cl (-3.06, 1.50, -1.78); H (-1.28, 0.20, -2.86); Al (1.58, -1.24, 1.16); Al (3.94, 0.63, 1.58); Cl (3.80, 1.40, 3.55); Al (5.30, 0.63, -0.74); Al (7.75, 1.86, -1.03); H (1.28, 1.06, -0.91); Al (3.67, 2.75, 0.11); H (4.14, 1.87, -1.30); Al (2.55, -0.14, -0.95); Al (-0.98, 2.53, 1.33); H (-1.23, 3.63, 2.44); Cl (-1.13, 4.11, -0.69); H (-1.84, 3.26, -1.38); Al (-2.81, 1.01, 0.35); Al (-4.69, -0.44, 1.31); Cl (-6.63, 0.37, -1.40); H (-7.70, -0.22, -1.00); Cl (-1.64, -1.10, 0.05); Al (-6.60, -2.14, 1.41); Cl (-8.55, -2.09, 0.63); H (-8.75, -2.23, -2.83); Cl (-0.29, -0.45, -3.36); Cl (-3.34, -1.21, 3.17); Al (-2.23, -2.62, 1.67); Al (-4.60, -3.59, 1.39); H (1.03, -2.89, 0.95); H (0.66, -1.43, 2.65); Al (0.16, -3.06, 2.42); H (0.92, -4.02, 3.40); Cl (3.63, -1.64, 2.08); H (6.43, -2.68, 1.85); Cl (7.33, -1.88, 1.43); Cl (9.28, 0.49, -0.42)

Heated to 2200 K, 1.5 ps at each temperature: Al12H4Cl5, AlHCl2, H2, 4 HCl, AlH and H

**Stick-man of single atoms of C, H, N and O, C5H4N4O5**

Start (Å):
C (1.34, -0.03, -0.10); O (-0.65, 1.04, 0.06); H (-1.33, -0.03, 0.04); C (-0.69, -1.06, -0.10); N (0.63, -1.15, 0.08); O (0.06, -2.68, -0.09); H (0.05, -3.85, -0.08); C (-0.05, -5.27, 0.16); N (-3.16, -1.82, -0.01); O (-1.87, -2.19, 0.01); H (1.81, -2.09, 0.01); C (3.11, -1.74, -0.02); N (-2.17, -8.79, 0.02); O (-1.55, -7.83, -0.10); H (-0.96, -6.78, 0.08); C (0.80, -6.80, -0.01); N (1.52, -7.76, 0.07); O (2.27, -8.85, 0.09)

Relaxed: C3HN, C2HNO, HNO2, HO and NO
Energy released: 25.5 eV, ±2%

**Table of single atoms of H and Li, H11Li11**

Start (Å):
H -3.52 -2.39 -0.07
Li -1.88 -2.34 -0.06
H -0.21 -2.21 -0.07
Li 1.46 -2.36 0.05
H 3.29 -2.46 0.02
Li 3.74 -1.08 0.04
H 3.59 0.71 0.03
Li 3.55 2.45 -0.05
H 1.74 2.33 0.03
Li 0.16 2.37 0.02
H -1.55 2.33 0.14
Li -3.26 2.35 0.08
H -3.60 1.03 -0.01
Li -3.48 -0.77 0.06
H -3.63 -2.39 -1.79
Li -3.66 -2.44 -3.59
H -3.57 2.29 -1.84
Li -3.64 2.41 -3.49
H 3.62 -2.28 -1.76
Li 3.58 -2.34 -3.66
H 3.58 2.28 -1.74
Li 3.67 2.45 -3.62

Relaxed: H11Li11
Energy released: 1082 kJ/mol, ±2%

Heated to 2200 K, 1.5 ps at each temperature: H6Li5, HLi2 and 4 HLi

**Tree of single atoms of O and Si, Si5O7**

Start (Å):
O (0.00, -0.15, -0.10); O (0.01, 1.72, -0.01); O (0.01, 3.54, -0.01); Si (0.01, 5.37, -0.05); Si (-0.02, 7.23, 0.07); O (-0.05, 8.88, -0.02); Si (-3.86, 3.77, 0.01); Si (-1.93, 3.26, 0.05); O (1.89, 3.21, 0.05); Si (3.75, 3.81, 0.04); O (-2.56, 7.05, 0.11); O (2.66, 7.07, 0.07)

Relaxed: Si5O5 and O2 (oxygen)
Energy released: 28.6 eV, ±2%

Relaxed positions (Å):
O 0.08 0.97 0.34
O -0.67 1.35 -0.53
O -1.39 4.33 0.30
Si -0.20 4.91 -0.64
Si 1.23 7.39 0.13
O 1.25 8.88 0.35
Si -4.03 1.76 -0.08
Si -2.71 3.39 0.39
O 1.21 4.19 -0.24
Si 2.71 4.72 0.20
O -0.04 6.51 -0.31
O 2.47 6.37 0.30